**Reaction enthalpies from bond strengths (calculated, isolated molecules, 298.15 K, bond dissociation enthalpies in kcal/mol, ±0.6 kcal/mol)**

COC(=O)CCC(C)OC(C)=O + hydrogen sulfide, S -> COC(=O)CS + CC(=O)OC(C)C
Broken: C-C in COC(=O)CCC(C)OC(C)=O 88.2, S-H in hydrogen sulfide, S 90.9
Formed: C-S in COC(=O)CS 69.0, C-H in CC(=O)OC(C)C 102.9
ΔH = 179.1 - 171.9 = 7.2 kcal/mol

COC(=O)CCC(C)c1ccccc1 + water, O -> COC(=O)CCC(C)O + benzene, c1ccccc1
Broken: C-C in COC(=O)CCC(C)c1ccccc1 102.3, O-H in water, O 118.6
Formed: C-O in COC(=O)CCC(C)O 97.0, C-H in benzene, c1ccccc1 112.6
ΔH = 220.9 - 209.6 = 11.3 kcal/mol

COC(C)CCCl + hydrogen fluoride, F -> FCCl + COC(C)C
Broken: C-C in COC(C)CCCl 90.8, F-H in hydrogen fluoride, F 136.3
Formed: C-F in FCCl 109.7, C-H in COC(C)C 102.8
ΔH = 227.1 - 212.5 = 14.6 kcal/mol